(CsF)6 clusters by shape (±1.7 kJ/mol), calculated

shape: flat ring, six-sided drum, flat sheet, block of 2 × 2 × 3 atoms
neighbours per atom: 2.0, 3.0, 2.7, 3.3
length × width × height (Å): 10.4 × 9.5 × 0.1, 5.6 × 4.9 × 3.0, 13.5 × 3.2 × 0.1, 5.6 × 3.2 × 3.1
energy above the lowest (kJ/mol): 217, 17, 129, 0

Lowest (Å):
12
Cs6F6
Cs      0.660     -2.512      1.219
Cs     -1.437     -4.072     -1.952
F      -3.161     -2.019     -1.647
Cs      2.803     -0.464     -1.629
Cs     -1.276      0.034     -1.814
F       2.546     -0.459      1.056
F       1.022      1.538     -1.325
F      -1.642     -4.013      0.737
Cs      0.822      1.593      1.364
F      -1.202     -0.308      1.057
Cs     -3.420     -2.006      1.038
F       0.589     -2.169     -1.650

---

(NaF)12 clusters by shape (±1.7 kJ/mol)

{"shape": "stack of 2 rings of 12 atoms", "neighbours per atom": "3.0", "length × width × height (Å)": "7.9 × 7.9 × 2.3", "energy above the lowest of the shapes tried (kJ/mol)": "204"}
{"shape": "block of 2 × 2 × 6 atoms", "neighbours per atom": "3.7", "length × width × height (Å)": "10.8 × 2.3 × 2.3", "energy above the lowest of the shapes tried (kJ/mol)": "53"}
{"shape": "stack of 4 rings of 6 atoms", "neighbours per atom": "3.5", "length × width × height (Å)": "6.6 × 4.5 × 3.9", "energy above the lowest of the shapes tried (kJ/mol)": "27"}
{"shape": "hollow cage", "neighbours per atom": "3.0", "length × width × height (Å)": "6.5 × 6.1 × 5.4", "energy above the lowest of the shapes tried (kJ/mol)": "103"}
{"shape": "block of 2 × 3 × 4 atoms", "neighbours per atom": "3.8", "length × width × height (Å)": "6.7 × 4.5 × 2.4", "energy above the lowest of the shapes tried (kJ/mol)": "0"}
{"shape": "stack of 3 rings of 8 atoms", "neighbours per atom": "3.3", "length × width × height (Å)": "5.4 × 5.4 × 4.4", "energy above the lowest of the shapes tried (kJ/mol)": "73"}

Lowest (Å):
Na (0.08, 0.13, 0.19); F (-0.04, 0.02, 2.33); Na (0.01, 0.06, 4.52); F (0.05, 0.12, 6.69); F (-0.07, 2.27, 0.08); Na (-0.03, 2.28, 2.32); F (-0.02, 2.28, 4.51); Na (-0.01, 2.29, 6.74); Na (0.08, 4.41, 0.18); F (-0.03, 4.53, 2.33); Na (0.01, 4.51, 4.51); F (0.06, 4.46, 6.68); F (2.20, 0.10, 0.14); Na (2.24, 0.05, 2.31); F (2.28, 0.03, 4.50); Na (2.16, 0.14, 6.64); Na (2.26, 2.27, 0.09); F (2.27, 2.27, 2.31); Na (2.29, 2.28, 4.50); F (2.32, 2.28, 6.75); F (2.19, 4.44, 0.14); Na (2.24, 4.50, 2.30); F (2.28, 4.53, 4.49); Na (2.17, 4.43, 6.63)